Acidities of C=C(S)C1CC1, calculated (gas phase, 298.15 K, machine-learned potential, ±0.018 eV)

| ion formed | atom | deprotonation enthalpy (eV) |
| --- | --- | --- |
| C=C([S-])C1CC1 | S | 14.977 |